Computed enthalpies of isomers (gas phase, 298.15 K)

C12H14FN5 (±3 kJ/mol)

isomer: relative enthalpy (kJ/mol)
- C[C@H](Nc1ccnnn1)c1ccc(F)cc1CN: 67
- CNc1cccc([C@H](CF)c2ncc(N)nn2)c1: 0

C10H18BrNS (±1 kJ/mol)

- CN[C@]12CSCC[C@H]1CC[C@H](Br)C2: 40
- CN[C@]12CSCC[C@H]1CC[C@@H](Br)C2: 33
- CN[C@]12CSCC[C@@H]1CC[C@H](Br)C2: 30
- CN[C@]12CSCC[C@@H]1CC[C@@H](Br)C2: 0